Electron affinities of radicals, computed (isolated molecules, 298.15 K, ±0.02 eV)

radical: anion, electron affinity (eV)
[CH2]S(=O)(=O)CC=NCC1CC1: [CH2-]S(=O)(=O)CC=NCC1CC1, 2.351
CS(=O)(=O)[CH]C=NCC1CC1: CS(=O)(=O)[CH-]C=NCC1CC1, 2.744
[C]#CCC(Br)CO: [C-]#CCC(Br)CO, 3.482
C#CCC(Br)C[O]: C#CCC(Br)C[O-], 2.596